## Conformers of O=C(Nc1cccc(Br)c1)N[C@H]1C[C@@H]2CSC[C@H]2CCN1, calculated (isolated molecules, atoms numbered as in the SMILES, hydrogens last, machine-learned potential, ±0.4 kJ/mol)

conformer: shape | relative energy (kJ/mol)
1: O1-C2-N3-C4 -1°; C2-N3-C4-C5 -172°; O1-C2-N11-C12 -153°; C2-N11-C12-C13 158°; hydrogen bond N3-H···N21 2.01 Å | 0.0
2: O1-C2-N3-C4 174°; C2-N3-C4-C5 -135°; O1-C2-N11-C12 -13°; C2-N11-C12-C13 171° | 2.9
3: O1-C2-N3-C4 1°; C2-N3-C4-C5 -174°; O1-C2-N11-C12 -149°; C2-N11-C12-C13 161°; hydrogen bond N3-H···N21 1.97 Å | 3.9
4: O1-C2-N3-C4 -2°; C2-N3-C4-C5 2°; O1-C2-N11-C12 9°; C2-N11-C12-C13 71° | 4.7
5: O1-C2-N3-C4 -1°; C2-N3-C4-C5 12°; O1-C2-N11-C12 -5°; C2-N11-C12-C13 88° | 5.7